Calculated geometry (isolated molecules, Å, at the energy minimum):

36
C13H15F3N2O3
H 1.4790 2.4854 0.4603
O -3.4482 -0.1602 0.4636
C 0.1318 0.6973 -2.1030
H -0.1338 0.9293 -3.1357
N 3.2832 -2.3492 2.9469
H 2.2046 0.3259 -2.5751
C -2.1894 -0.1454 -0.2507
F -4.1782 -2.1518 -0.2111
H -2.1281 -1.0627 -0.8333
C 2.6461 -1.2705 1.1491
C -2.1819 1.0896 -1.1512
H 2.2191 -3.4205 1.4112
F -2.9781 -2.0429 1.5619
C 2.6326 -2.4890 1.7454
H -0.3084 -0.8441 0.5552
H -0.6327 2.5927 -1.4442
H -1.3008 -0.0065 1.7298
C 1.1846 1.4379 0.5548
C 1.6224 0.9377 -1.8866
F -4.9727 -1.2198 1.5609
H 3.0820 0.9891 -0.2995
N 3.6770 -1.1680 3.1016
H -0.0789 -0.3641 -1.9586
H 1.8552 1.9839 -2.1015
O 3.2825 -0.4125 1.9511
C 2.0995 -0.8330 -0.1662
H -0.7970 2.1242 0.8906
C -0.7240 1.5411 -1.1614
O 1.7511 -1.6962 -0.9431
C -0.3158 1.3364 0.3045
C 2.0510 0.6502 -0.4498
C -3.8796 -1.3674 0.8334
H -2.8068 1.8486 -0.6780
C -0.9795 0.0032 0.6908
H 1.4187 1.1469 1.5792
H -2.5863 0.8844 -2.1413
SMILES: O=C(c1cnno1)[C@H]1CC[C@H]2C[C@H](OC(F)(F)F)C[C@H]2C1